Enthalpies of homolysis (computed, gas phase, 298.15 K, machine-learned potential, ±0.02 eV)

NCC1=NOCC1:

| bond | radicals formed | enthalpy of homolysis (eV) |
| --- | --- | --- |
| C-N | amino radical ([NH2]) + [CH2]C1=NOCC1 | 3.104 |
| C-C | [CH2]N + [C]1=NOCC1 | 4.275 |
| N-H | [NH]CC1=NOCC1 + hydrogen atom ([H]) | 4.359 |
| C-H | N[CH]C1=NOCC1 + hydrogen atom ([H]) | 3.342 |
| C-H | NCC1=NO[CH]C1 + hydrogen atom ([H]) | 4.042 |
| C-H | NCC1=NOC[CH]1 + hydrogen atom ([H]) | 3.649 |

Nc1ccc(C2=NOCC2)cc1:

| bond | radicals formed | enthalpy of homolysis (eV) |
| --- | --- | --- |
| C-N | amino radical ([NH2]) + [c]1ccc(C2=NOCC2)cc1 | 4.555 |
| C-C | Nc1cc[c]cc1 + [C]1=NOCC1 | 5.315 |
| N-H | [NH]c1ccc(C2=NOCC2)cc1 + hydrogen atom ([H]) | 3.897 |
| C-H | Nc1[c]cc(C2=NOCC2)cc1 + hydrogen atom ([H]) | 4.911 |
| C-H | Nc1c[c]c(C2=NOCC2)cc1 + hydrogen atom ([H]) | 4.948 |
| C-H | Nc1ccc(C2=NO[CH]C2)cc1 + hydrogen atom ([H]) | 4.026 |
| C-H | Nc1ccc(C2=NOC[CH]2)cc1 + hydrogen atom ([H]) | 3.656 |

O=C(O)CC1=NOCC1:

| bond | radicals formed | enthalpy of homolysis (eV) |
| --- | --- | --- |
| C-O | O=[C]CC1=NOCC1 + hydroxyl radical ([OH]) | 4.757 |
| C-C | O=[C]O + [CH2]C1=NOCC1 | 3.387 |
| C-C | [CH2]C(=O)O + [C]1=NOCC1 | 4.403 |
| O-H | [O]C(=O)CC1=NOCC1 + hydrogen atom ([H]) | 4.801 |
| C-H | O=C(O)[CH]C1=NOCC1 + hydrogen atom ([H]) | 3.549 |
| C-H | O=C(O)CC1=NO[CH]C1 + hydrogen atom ([H]) | 4.057 |
| C-H | O=C(O)CC1=NOC[CH]1 + hydrogen atom ([H]) | 3.656 |